## Geometry and vibrations of O=[N+]([O-])[C@H]1C[C@H](Br)N[C@@H]2CSCC[C@@](F)(Cl)[C@@]21F, C9H12BrClF2N2O2S (calculated, gas phase, Å, at the energy minimum)

Vibrational wavenumbers, cm⁻¹: 47, 70, 81, 88, 100, 134, 159, 185, 199, 217, 247, 252, 257, 286, 299, 319, 342, 359, 366, 412, 446, 451, 456, 502, 530, 593, 601, 628, 675, 694, 704, 752, 784, 800, 848, 855, 921, 936, 955, 973, 976, 1009, 1027, 1048, 1057, 1103, 1130, 1136, 1150, 1174, 1180, 1219, 1238, 1247, 1265, 1288, 1299, 1304, 1346, 1354, 1362, 1375, 1379, 1385, 1401, 1444, 1464, 1475, 1484, 1488, 1529, 1620, 3067, 3071, 3075, 3082, 3083, 3118, 3126, 3134, 3137, 3147, 3167, 3587
Zero-point energy: 139.1 kcal/mol
Entropy at 298.15 K (vibrations below 60 cm^-1 counted as 60): 550.4 J/(mol K)
Rotational constants (GHz): 0.367, 0.261, 0.184

30
O=[N+]([O-])[C@H]1C[C@H](Br)N[C@@H]2CSCC[C@@](F)(Cl)[C@@]21F
O 1.5727 1.3139 -2.9611
N 1.5821 0.2438 -2.3765
O 1.8234 -0.8406 -2.8792
C 1.3177 0.2639 -0.8933
C 2.1820 1.3569 -0.2899
C 2.0083 1.3896 1.2073
Br 3.0367 -0.2358 1.9695
N 0.6658 1.4475 1.5603
C -0.2943 0.4997 1.0086
C -0.2833 -0.8824 1.6969
S -1.9414 -1.4408 2.1272
C -2.6175 -1.8047 0.4971
C -2.5069 -0.7156 -0.5666
C -1.1166 -0.5593 -1.1920
F -0.4739 -1.7710 -1.1670
Cl -1.3388 -0.1189 -2.9012
C -0.1603 0.4784 -0.5282
F -0.5623 1.7271 -0.9500
H 1.6256 -0.7177 -0.5447
H 1.8676 2.3194 -0.6919
H 3.2235 1.1858 -0.5488
H 2.5638 2.1917 1.6754
H 0.5033 1.6229 2.5395
H -1.2719 0.9428 1.1979
H 0.2334 -0.7910 2.6503
H 0.2438 -1.6460 1.1294
H -3.6753 -1.9855 0.6845
H -2.1886 -2.7314 0.1226
H -2.8435 0.2527 -0.1969
H -3.1752 -0.9954 -1.3790